# Computed vibrations (gas phase, harmonic)

## FC(F)(F)[C@@H]1CC[C@@H](O[C@H]2CCNCN2)C1, C10H17F3N2O

Vibrational wavenumbers, cm⁻¹: 18, 27, 47, 87, 93, 141, 155, 205, 238, 256, 302, 348, 366, 399, 410, 433, 494, 502, 522, 536, 578, 620, 645, 670, 739, 777, 818, 825, 842, 850, 896, 921, 930, 944, 956, 959, 993, 1010, 1020, 1057, 1079, 1091, 1109, 1128, 1140, 1151, 1161, 1194, 1205, 1206, 1212, 1220, 1244, 1282, 1301, 1312, 1317, 1328, 1329, 1354, 1354, 1367, 1368, 1377, 1391, 1403, 1419, 1425, 1470, 1480, 1484, 1488, 1492, 1501, 1506, 1509, 2976, 3028, 3034, 3047, 3055, 3070, 3082, 3089, 3093, 3100, 3101, 3109, 3121, 3133, 3140, 3482, 3512
Zero-point energy: 176.1 kcal/mol
Entropy at 298.15 K (vibrations below 60 cm^-1 counted as 60): 505.6 J/(mol K)
Rotational constants (GHz): 1.585, 0.200, 0.196

## FC(F)(F)[C@@H]1CC[C@H](O[C@H]2CCNCN2)C1, C10H17F3N2O

Vibrational wavenumbers, cm⁻¹: 14, 28, 56, 63, 96, 147, 174, 223, 247, 255, 272, 332, 359, 369, 417, 457, 479, 498, 524, 546, 573, 604, 643, 664, 668, 778, 787, 828, 844, 852, 905, 924, 943, 948, 957, 995, 1000, 1015, 1042, 1076, 1088, 1104, 1110, 1126, 1150, 1159, 1173, 1197, 1206, 1207, 1212, 1238, 1251, 1282, 1292, 1308, 1312, 1323, 1331, 1349, 1355, 1366, 1381, 1385, 1398, 1404, 1425, 1426, 1470, 1480, 1488, 1496, 1501, 1501, 1506, 1517, 2979, 3029, 3035, 3037, 3046, 3056, 3061, 3070, 3093, 3094, 3102, 3119, 3120, 3125, 3130, 3474, 3508
Zero-point energy: 176.1 kcal/mol
Entropy at 298.15 K (vibrations below 60 cm^-1 counted as 60): 508.1 J/(mol K)
Rotational constants (GHz): 1.283, 0.210, 0.204

## FC(F)(F)[C@@H]1CC[C@@H](OCCC[C@H]2CCCCCOC2)C1, C16H27F3O2

Vibrational wavenumbers, cm⁻¹: 12, 29, 44, 55, 73, 79, 107, 137, 142, 172, 185, 201, 220, 225, 243, 261, 282, 294, 322, 342, 354, 384, 411, 422, 434, 456, 480, 499, 526, 537, 577, 634, 644, 665, 730, 747, 765, 808, 814, 838, 841, 850, 868, 900, 909, 928, 930, 942, 954, 962, 965, 984, 999, 1009, 1039, 1065, 1072, 1076, 1092, 1098, 1108, 1122, 1136, 1141, 1149, 1157, 1174, 1194, 1207, 1214, 1220, 1231, 1242, 1244, 1258, 1270, 1287, 1304, 1305, 1310, 1314, 1320, 1325, 1330, 1338, 1349, 1358, 1366, 1377, 1384, 1389, 1396, 1402, 1405, 1407, 1419, 1424, 1425, 1444, 1481, 1482, 1483, 1487, 1492, 1496, 1498, 1503, 1509, 1512, 1526, 1531, 2990, 2991, 2992, 3018, 3019, 3020, 3025, 3031, 3038, 3040, 3046, 3057, 3057, 3062, 3064, 3064, 3067, 3076, 3081, 3086, 3095, 3097, 3098, 3116, 3120, 3135, 3142
Zero-point energy: 265.5 kcal/mol
Entropy at 298.15 K (vibrations below 60 cm^-1 counted as 60): 611.9 J/(mol K)
Rotational constants (GHz): 0.379, 0.252, 0.183

## FC(F)(F)[C@@H]1CC[C@H](OCCC[C@H]2CCCCCOC2)C1, C16H27F3O2

Vibrational wavenumbers, cm⁻¹: 12, 15, 26, 35, 48, 65, 96, 127, 141, 159, 188, 203, 218, 225, 242, 259, 270, 284, 298, 330, 348, 375, 410, 417, 425, 436, 501, 509, 524, 558, 579, 597, 599, 674, 726, 736, 761, 797, 805, 820, 859, 870, 880, 897, 907, 930, 941, 958, 962, 970, 979, 992, 1007, 1022, 1032, 1058, 1070, 1078, 1096, 1105, 1120, 1134, 1138, 1145, 1154, 1162, 1176, 1198, 1203, 1212, 1221, 1232, 1236, 1259, 1264, 1284, 1288, 1295, 1307, 1307, 1316, 1322, 1332, 1337, 1347, 1350, 1358, 1361, 1370, 1378, 1383, 1391, 1395, 1405, 1414, 1418, 1429, 1430, 1438, 1478, 1480, 1483, 1488, 1488, 1497, 1502, 1503, 1505, 1508, 1524, 1534, 2981, 2985, 2992, 3012, 3017, 3018, 3023, 3024, 3026, 3035, 3037, 3042, 3049, 3054, 3071, 3072, 3073, 3074, 3076, 3081, 3083, 3086, 3093, 3094, 3124, 3124, 3134
Zero-point energy: 265.1 kcal/mol
Entropy at 298.15 K (vibrations below 60 cm^-1 counted as 60): 622.3 J/(mol K)
Rotational constants (GHz): 0.501, 0.139, 0.118

## FC(F)(F)[C@@H]1CC[C@@H]1CCC[C@@H]1CC[C@@H]2CNCC[C@H]12, C16H26F3N

Vibrational wavenumbers, cm⁻¹: 18, 27, 36, 56, 90, 100, 113, 121, 144, 158, 170, 195, 199, 247, 280, 307, 316, 345, 365, 392, 407, 441, 466, 490, 517, 529, 584, 599, 633, 662, 687, 702, 749, 776, 788, 808, 829, 840, 864, 873, 891, 905, 911, 930, 946, 963, 974, 1000, 1010, 1015, 1022, 1044, 1055, 1064, 1070, 1082, 1087, 1100, 1115, 1124, 1146, 1158, 1169, 1186, 1192, 1194, 1203, 1218, 1233, 1238, 1249, 1257, 1265, 1267, 1279, 1283, 1286, 1294, 1304, 1313, 1315, 1320, 1327, 1341, 1348, 1351, 1357, 1363, 1380, 1394, 1406, 1410, 1416, 1428, 1429, 1483, 1485, 1487, 1490, 1492, 1496, 1502, 1509, 1511, 1512, 1519, 2926, 2933, 2994, 3008, 3014, 3019, 3029, 3031, 3034, 3037, 3045, 3059, 3060, 3065, 3066, 3072, 3082, 3083, 3084, 3085, 3086, 3093, 3111, 3124, 3147, 3541
Zero-point energy: 255.7 kcal/mol
Entropy at 298.15 K (vibrations below 60 cm^-1 counted as 60): 592.6 J/(mol K)
Rotational constants (GHz): 0.850, 0.105, 0.100

## FC(F)(F)[C@@H]1CC[C@@H]1CCC[C@@H]1CC[C@H]2CNCC[C@@H]12, C16H26F3N

Vibrational wavenumbers, cm⁻¹: 18, 27, 41, 53, 70, 92, 115, 143, 162, 168, 181, 204, 244, 248, 283, 314, 325, 352, 380, 394, 414, 429, 440, 484, 499, 525, 583, 599, 646, 668, 682, 702, 749, 776, 784, 816, 824, 827, 866, 894, 898, 906, 914, 943, 944, 968, 982, 996, 1001, 1013, 1026, 1041, 1058, 1063, 1075, 1080, 1089, 1102, 1108, 1120, 1134, 1154, 1169, 1179, 1190, 1192, 1200, 1208, 1224, 1235, 1254, 1257, 1265, 1268, 1281, 1286, 1288, 1297, 1305, 1313, 1322, 1327, 1328, 1340, 1346, 1350, 1357, 1368, 1380, 1388, 1399, 1400, 1414, 1429, 1435, 1481, 1485, 1486, 1488, 1492, 1495, 1503, 1509, 1511, 1512, 1514, 2930, 2938, 2999, 3000, 3014, 3021, 3030, 3038, 3039, 3041, 3052, 3058, 3060, 3064, 3072, 3076, 3081, 3083, 3084, 3085, 3088, 3093, 3099, 3124, 3147, 3534
Zero-point energy: 255.8 kcal/mol
Entropy at 298.15 K (vibrations below 60 cm^-1 counted as 60): 589.2 J/(mol K)
Rotational constants (GHz): 0.799, 0.115, 0.108